# Proton affinities (computed, gas phase, 298.15 K, ±0.019 eV)

## OOCCBr

ion formed,atom,proton affinity (eV)
O[OH+]CCBr,O,7.770
[OH2+]OCCBr,O,7.684

## OOCCC(F)(F)F

ion formed,atom,proton affinity (eV)
O[OH+]CCC(F)(F)F,O,7.589
[OH2+]OCCC(F)(F)F,O,7.470